## Calculated geometry and vibrations (gas phase, Å, at the energy minimum)

### O=C(O)CC(=O)CCC(=O)B(O)O, C6H9BO6

Frequencies (harmonic, cm-1): 22, 45, 58, 84, 101, 111, 143, 183, 218, 235, 329, 355, 398, 436, 459, 500, 529, 554, 577, 602, 657, 663, 670, 702, 719, 786, 894, 927, 946, 985, 1021, 1048, 1057, 1119, 1144, 1190, 1208, 1227, 1280, 1308, 1348, 1364, 1410, 1414, 1466, 1473, 1476, 1486, 1705, 1767, 1795, 3043, 3046, 3069, 3102, 3130, 3156, 3759, 3796, 3851
Zero-point energy: 432 kJ/mol
Entropy at 298.15 K (vibrations below 60 cm^-1 counted as 60): 486.7 J/(mol K)
Rotational constants (GHz): 1.043, 0.637, 0.505

22
O=C(O)CC(=O)CCC(=O)B(O)O
O -1.815 1.571 2.251
C 0.295 -1.073 1.646
C -1.074 1.045 1.453
H -1.680 0.037 -0.319
C -0.227 1.524 -0.914
H -0.655 1.800 -1.880
O -0.770 -0.991 -2.574
O 0.841 -1.765 2.656
C -1.388 1.046 -0.025
H 0.285 0.562 3.025
H 2.252 -1.456 -1.794
O -0.060 -1.596 0.618
C 0.210 0.395 1.955
H 0.262 2.402 -0.491
H 1.069 0.859 1.460
H 0.886 -2.685 2.365
H -2.250 1.698 -0.151
B 0.466 -0.852 -2.036
C 0.812 0.463 -1.180
O 1.956 0.575 -0.755
O 1.452 -1.750 -2.244
H -0.866 -1.811 -3.065

### O=C(O)CC(=O)CCC(=O)CCO, C8H12O5

Frequencies (harmonic, cm-1): 61, 73, 84, 109, 125, 128, 178, 204, 234, 252, 286, 344, 403, 411, 445, 511, 529, 578, 581, 608, 672, 695, 754, 805, 840, 856, 895, 924, 946, 969, 988, 1054, 1065, 1082, 1130, 1142, 1177, 1212, 1236, 1263, 1269, 1290, 1348, 1357, 1370, 1391, 1404, 1452, 1455, 1457, 1465, 1474, 1480, 1518, 1748, 1763, 1811, 3041, 3044, 3049, 3055, 3058, 3083, 3097, 3118, 3124, 3163, 3513, 3679
Zero-point energy: 532 kJ/mol
Entropy at 298.15 K (vibrations below 60 cm^-1 counted as 60): 472.9 J/(mol K)
Rotational constants (GHz): 1.048, 0.740, 0.524

25
O=C(O)CC(=O)CCC(=O)CCO
H 0.350 1.246 2.631
H 1.004 1.912 -0.908
C -0.732 -0.409 1.906
O -0.361 2.691 0.155
C 0.600 -1.675 0.140
H 1.168 0.947 -3.393
C -0.801 1.963 1.012
O -2.031 2.105 1.482
H 0.569 -2.029 2.261
H -0.242 -1.095 -3.044
O 1.496 1.226 -1.379
C -0.201 -0.959 -0.920
C -0.129 -1.725 1.476
H 0.927 0.728 1.044
H -0.943 -2.447 1.462
H 0.823 -2.684 -0.214
C 0.041 0.872 1.652
H -2.225 1.349 2.072
H 1.565 -1.167 0.204
O -1.787 -0.361 2.509
C 0.437 -0.739 -2.269
O -1.298 -0.504 -0.663
H -0.285 1.275 -2.433
H 1.381 -1.278 -2.345
C 0.675 0.758 -2.438

### O=C(O)CC(=O)CCC(=O)F, C6H7FO4

Frequencies (harmonic, cm-1): 12, 33, 56, 64, 87, 149, 230, 283, 307, 406, 479, 484, 525, 528, 610, 640, 662, 717, 774, 818, 887, 930, 973, 1008, 1068, 1140, 1160, 1168, 1222, 1228, 1262, 1306, 1391, 1407, 1417, 1448, 1454, 1465, 1781, 1814, 1884, 3058, 3072, 3077, 3117, 3127, 3130, 3768
Zero-point energy: 345 kJ/mol
Entropy at 298.15 K (vibrations below 60 cm^-1 counted as 60): 447.6 J/(mol K)
Rotational constants (GHz): 2.726, 0.492, 0.481

18
O=C(O)CC(=O)CCC(=O)F
H 1.668 0.070 0.515
H -1.383 2.168 3.440
C -0.738 1.498 1.823
C -0.110 0.638 -0.466
H -1.873 0.165 0.634
C 0.859 -0.435 -0.013
H -1.825 1.815 0.022
F 0.765 -2.673 -2.927
C 0.303 -1.992 -1.862
H 1.835 -0.558 -1.940
O -0.020 1.149 -1.558
H 0.375 -1.092 0.707
C 1.396 -1.219 -1.194
C -1.225 1.031 0.479
O 0.409 1.556 2.179
O -0.839 -2.060 -1.555
H 2.169 -1.925 -0.893
O -1.767 1.866 2.607

### O=C(O)CC(=O)CCC(=O)[N+](=O)[O-], C6H7NO6

Frequencies (harmonic, cm-1): 8, 31, 32, 45, 58, 99, 144, 204, 254, 275, 356, 387, 396, 424, 478, 517, 530, 608, 644, 660, 695, 713, 784, 839, 882, 930, 957, 997, 1036, 1073, 1147, 1162, 1216, 1231, 1260, 1307, 1361, 1383, 1406, 1413, 1444, 1450, 1464, 1626, 1779, 1815, 1891, 3059, 3063, 3079, 3111, 3129, 3134, 3767
Zero-point energy: 369 kJ/mol
Entropy at 298.15 K (vibrations below 60 cm^-1 counted as 60): 486.1 J/(mol K)
Rotational constants (GHz): 2.476, 0.318, 0.304

20
O=C(O)CC(=O)CCC(=O)[N+](=O)[O-]
C -2.278 0.378 -0.642
N -3.589 1.192 -0.443
O -4.043 1.207 0.692
O -4.058 1.726 -1.424
H 4.607 -1.350 0.674
H 1.924 -0.722 -1.444
O 0.376 1.616 -0.178
C -0.256 -0.612 0.377
C 2.900 -0.640 0.430
H 0.175 -1.016 1.294
H -0.292 -1.430 -0.344
O 4.111 -0.958 -0.056
O -1.945 0.153 -1.754
C 0.690 0.449 -0.137
H 2.579 0.861 -1.038
O 2.575 -0.846 1.570
C 2.048 0.000 -0.634
H -2.290 -0.778 1.113
H -1.600 0.813 1.306
C -1.636 -0.045 0.639

### O=C(O)CCC(=O)Cl, C4H5ClO3

Frequencies (harmonic, cm-1): 37, 55, 85, 228, 262, 313, 451, 481, 507, 520, 625, 653, 729, 821, 954, 968, 1009, 1080, 1169, 1219, 1262, 1325, 1387, 1437, 1449, 1463, 1821, 1846, 3071, 3077, 3121, 3132, 3774
Zero-point energy: 241 kJ/mol
Entropy at 298.15 K (vibrations below 60 cm^-1 counted as 60): 384.6 J/(mol K)
Rotational constants (GHz): 4.236, 0.833, 0.826

13
O=C(O)CCC(=O)Cl
C 0.555 -1.187 -0.495
H 1.813 0.494 -0.304
H 0.433 0.746 -1.354
C -1.500 0.821 0.548
H 0.242 1.934 0.925
H 0.211 0.355 1.687
C 0.745 0.303 -0.410
C -0.014 0.887 0.764
O -2.061 0.485 -0.439
O 0.051 -1.870 0.356
O 1.044 -1.686 -1.644
H 0.894 -2.639 -1.614
Cl -2.412 1.358 1.980

### O=C(O)CCC(=O)c1ccc([N+](=O)[O-])cc1, C10H9NO5

Frequencies (harmonic, cm-1): 21, 30, 45, 54, 78, 96, 122, 230, 237, 256, 280, 320, 404, 415, 439, 495, 516, 525, 540, 558, 629, 636, 655, 697, 701, 761, 767, 829, 855, 867, 882, 964, 982, 992, 1009, 1014, 1034, 1085, 1120, 1132, 1166, 1195, 1214, 1239, 1276, 1322, 1327, 1347, 1385, 1398, 1436, 1440, 1454, 1462, 1531, 1589, 1648, 1654, 1751, 1818, 3049, 3072, 3100, 3131, 3209, 3216, 3238, 3238, 3773
Zero-point energy: 484 kJ/mol
Entropy at 298.15 K (vibrations below 60 cm^-1 counted as 60): 507.6 J/(mol K)
Rotational constants (GHz): 1.846, 0.195, 0.188

25
O=C(O)CCC(=O)c1ccc([N+](=O)[O-])cc1
H 0.839 0.755 1.839
H 1.531 5.142 1.123
C -0.164 -0.429 -0.478
H 2.206 -0.076 1.113
O 2.167 4.422 1.023
H 0.235 -1.417 1.397
C -1.237 -2.462 0.264
C -0.334 -1.430 0.479
H 3.007 2.195 0.223
O 0.991 1.499 -1.182
C -1.822 -1.482 -1.883
C 2.370 2.072 1.096
C -1.964 -2.465 -0.914
N -2.925 -3.554 -1.146
C 0.806 0.696 -0.292
C 1.557 0.797 1.019
O -3.559 -3.534 -2.189
O 0.302 3.256 1.450
H 3.017 2.066 1.974
C -0.911 -0.463 -1.657
C 1.479 3.280 1.203
H -2.414 -1.530 -2.783
H -1.386 -3.251 0.985
H -0.764 0.322 -2.384
O -3.027 -4.409 -0.280